# Reaction thermochemistry, calculated (isolated molecules, 298.15 K, machine-learned potential, ±0.8 kcal/mol)

reaction	type	reaction enthalpy (kcal/mol)	ΔG (kcal/mol)	log10 K
OCCC(F)c1ccc(Cl)cc1 -> O=CCC(F)c1ccc(Cl)cc1 + [H][H]	loss of hydrogen from the alcohol	18.3	9.5	-7.0
OCCC(F)c1ccc(Cl)cc1 + ClCl -> OCCC(F)c1ccc(Cl)cc1Cl + Cl	chlorination of the aromatic ring	-28.6	-27.8	20.3
COc1ccc(CCc2ccncc2)cc1 + ClCl -> COc1ccc(CCc2ccncc2)c(Cl)c1 + Cl	chlorination of the aromatic ring	-30.2	-29.4	21.6
COc1ccc(CCc2ccncc2)cc1 + ClCl -> COc1ccc(CCc2ccnc(Cl)c2)cc1 + Cl	chlorination of the aromatic ring	-31.4	-30.5	22.4
C#Cc1ccc2cc(OC)oc2c1 + ClCl -> C#Cc1cc2oc(OC)cc2cc1Cl + Cl	chlorination of the aromatic ring	-27.8	-27.3	20.0
C#Cc1ccc2cc(OC)oc2c1 + ClCl -> C#Cc1ccc2cc(OCCl)oc2c1 + Cl	chlorination of a saturated carbon	-28.3	-27.5	20.1